Isomers, computed (isolated molecules, 298.15 K):

**C11H9N7O4S (±0.04 eV)**

{"isomer": "O=C(Nc1nc(Oc2nnc[nH]2)c2conc2n1)[C@H]1COCS1", "delta_h_relative_to_the_lowest_isomer_listed_ev": 0.000}
{"isomer": "NC(=O)c1cccc(Oc2cc(S(=O)(=O)c3nnn[nH]3)[nH]n2)c1", "delta_h_relative_to_the_lowest_isomer_listed_ev": 0.509}
{"isomer": "COC(=O)c1nncc2cnnc(NS(=O)(=O)c3cc[nH]n3)c12", "delta_h_relative_to_the_lowest_isomer_listed_ev": 0.949}

**C13H17NO (±0.011 eV)**

{"isomer": "CC(C)C/C=C/c1cccc(C(N)=O)c1", "delta_h_relative_to_the_lowest_isomer_listed_ev": 0.000}
{"isomer": "CC(C)C/C=C\\c1cccc(C(N)=O)c1", "delta_h_relative_to_the_lowest_isomer_listed_ev": 0.069}

**C12H13NO2 (±0.011 eV)**

{"isomer": "Cc1ccc(/C=C/[C@H]2C[C@@H]2[N+](=O)[O-])cc1", "delta_h_relative_to_the_lowest_isomer_listed_ev": 0.000}
{"isomer": "Cc1ccc(/C=C/[C@H]2C[C@H]2[N+](=O)[O-])cc1", "delta_h_relative_to_the_lowest_isomer_listed_ev": 0.031}
{"isomer": "Cc1ccc(/C=C\\[C@H]2C[C@@H]2[N+](=O)[O-])cc1", "delta_h_relative_to_the_lowest_isomer_listed_ev": 0.031}
{"isomer": "Cc1ccc(/C=C\\[C@H]2C[C@H]2[N+](=O)[O-])cc1", "delta_h_relative_to_the_lowest_isomer_listed_ev": 0.096}

**C15H27N (±0.011 eV)**

{"isomer": "C1CCC[C@H]2[C@H](CC1)CC[C@H]1CCNC[C@@H]12", "delta_h_relative_to_the_lowest_isomer_listed_ev": 0.000}
{"isomer": "C1CCC[C@H]2[C@H](CC1)CC[C@@H]1CCNC[C@@H]12", "delta_h_relative_to_the_lowest_isomer_listed_ev": 0.071}
{"isomer": "C1CCC[C@H]2[C@H](CC1)CC[C@H]1CCNC[C@H]12", "delta_h_relative_to_the_lowest_isomer_listed_ev": 0.093}
{"isomer": "C1CCC[C@H]2[C@H](CC1)CC[C@@H]1CCNC[C@H]12", "delta_h_relative_to_the_lowest_isomer_listed_ev": 0.348}